Acidities (calculated, gas phase, 298.15 K, machine-learned potential, ±0.5 kcal/mol):

OCCc1ccc(-c2ccc(Cl)cc2)o1

| ion formed | atom | deprotonation enthalpy (kcal/mol) |
| --- | --- | --- |
| [O-]CCc1ccc(-c2ccc(Cl)cc2)o1 | O | 367.0 |

OCCc1ccc(Cl)o1

| ion formed | atom | deprotonation enthalpy (kcal/mol) |
| --- | --- | --- |
| [O-]CCc1ccc(Cl)o1 | O | 368.2 |

Oc1ccc(C2CO2)o1

| ion formed | atom | deprotonation enthalpy (kcal/mol) |
| --- | --- | --- |
| [O-]c1ccc(C2CO2)o1 | O | 334.5 |

Sc1ccc(-c2ccccc2)o1

| ion formed | atom | deprotonation enthalpy (kcal/mol) |
| --- | --- | --- |
| [S-]c1ccc(-c2ccccc2)o1 | S | 331.0 |

Sc1ccc(C2CO2)o1

| ion formed | atom | deprotonation enthalpy (kcal/mol) |
| --- | --- | --- |
| [S-]c1ccc(C2CO2)o1 | S | 333.3 |

Sc1ccco1 (2-mercaptofuran)

| ion formed | atom | deprotonation enthalpy (kcal/mol) |
| --- | --- | --- |
| [S-]c1ccco1 | S | 336.8 |